Computed geometry and vibrations (gas phase, Å, at the energy minimum):

**CC(=O)N[C@@H]1C[C@@H]2NCC[C@@H]2C[C@@H]1O, C10H18N2O2**

Vibrational wavenumbers, cm⁻¹: 38, 49, 59, 84, 103, 144, 181, 231, 257, 276, 323, 335, 363, 399, 467, 496, 573, 605, 620, 644, 653, 687, 755, 777, 794, 834, 859, 879, 924, 925, 934, 960, 992, 997, 1010, 1046, 1055, 1060, 1072, 1097, 1127, 1138, 1158, 1172, 1216, 1221, 1250, 1259, 1264, 1266, 1298, 1317, 1328, 1333, 1352, 1361, 1373, 1384, 1388, 1395, 1403, 1415, 1435, 1479, 1486, 1494, 1496, 1503, 1516, 1536, 1547, 1734, 2985, 3040, 3044, 3048, 3056, 3056, 3063, 3068, 3075, 3082, 3092, 3106, 3113, 3134, 3155, 3464, 3552, 3627
Zero-point energy: 178.6 kcal/mol
Entropy at 298.15 K (vibrations below 60 cm^-1 counted as 60): 483.8 J/(mol K)
Rotational constants (GHz): 1.645, 0.384, 0.371

32
CC(=O)N[C@@H]1C[C@@H]2NCC[C@@H]2C[C@@H]1O
C 0.9081 1.3162 0.3217
H 0.4433 3.9787 0.0400
O 1.5533 -2.6930 -2.1023
C 0.8495 -3.1043 -1.1926
H 1.8398 1.8828 0.2078
H 1.3819 -0.6808 0.9463
C -1.4668 1.1591 -0.6100
C 0.0052 -0.8578 -0.6953
H 1.0651 1.4334 2.3819
H 1.8097 -4.9583 -0.8061
C 1.1753 -0.1566 0.0112
H -1.3300 2.7032 2.1213
N 0.0377 -2.2877 -0.4786
H 0.2198 2.1749 -1.5377
H 0.3220 -4.7406 0.1439
C 0.7970 -4.5657 -0.8193
H -0.9015 0.0937 1.6166
H 0.2054 3.5380 2.3378
O -1.4943 -0.5441 1.1712
H -1.3092 3.7834 -0.0052
H -0.4377 -2.6305 0.3391
H -1.8527 1.2117 -1.6291
C -0.1633 1.9872 -0.5351
C -1.3332 -0.3144 -0.2201
H -2.1305 -0.8820 -0.7014
C -0.3275 2.8236 1.7102
H -2.2323 1.5947 0.0351
H 0.0906 -0.6956 -1.7715
H 2.0623 -0.2600 -0.6125
H 0.2401 -5.0996 -1.5875
C -0.3734 3.2860 0.2438
N 0.3462 1.5046 1.6761

**CC(=O)N[C@@H]1C[C@@H]2NCC[C@H]2C[C@@H]1O, C10H18N2O2**

Vibrational wavenumbers, cm⁻¹: 45, 56, 63, 74, 86, 140, 167, 232, 264, 278, 297, 304, 329, 375, 419, 480, 498, 529, 552, 610, 617, 630, 661, 728, 801, 821, 850, 865, 914, 941, 954, 981, 997, 1012, 1027, 1052, 1060, 1081, 1093, 1108, 1134, 1148, 1160, 1179, 1193, 1206, 1241, 1248, 1257, 1275, 1290, 1295, 1312, 1334, 1346, 1348, 1371, 1391, 1400, 1407, 1414, 1423, 1432, 1448, 1481, 1485, 1493, 1503, 1505, 1536, 1545, 1735, 2901, 2995, 3015, 3031, 3032, 3054, 3058, 3060, 3080, 3082, 3089, 3097, 3114, 3141, 3149, 3544, 3638, 3825
Zero-point energy: 177.9 kcal/mol
Entropy at 298.15 K (vibrations below 60 cm^-1 counted as 60): 494.0 J/(mol K)
Rotational constants (GHz): 1.367, 0.392, 0.334

32
CC(=O)N[C@@H]1C[C@@H]2NCC[C@H]2C[C@@H]1O
H 1.8528 -3.7699 1.0586
H 0.3679 -3.2846 -0.6413
O 0.3139 1.4928 -3.2502
H -0.3300 -0.7674 -1.7784
H -1.6849 0.6792 1.5036
H 0.3165 -4.1105 1.8532
H -1.5669 2.2660 -0.8416
H 1.5340 -1.2284 -0.1741
C 0.3847 -0.9828 1.6027
H -0.6735 -1.0779 1.8752
C -0.3994 -0.5115 -0.7209
N -0.7726 1.8619 -1.3063
H 0.7395 0.7647 2.8477
H -2.3245 3.3581 -2.6435
H 1.0655 1.0347 -0.9259
H 0.8089 -2.2945 3.3088
H -1.4427 -0.6349 -0.4162
C 0.8982 -3.3320 1.3627
O -1.3015 1.5520 1.3874
C 1.1443 -2.1151 2.2894
H -1.9754 2.5155 -4.1685
H 1.9034 0.5300 1.5442
C 0.0460 0.9454 -0.5440
H 0.4601 2.3978 0.9709
C 0.8456 0.4472 1.8096
C -1.5353 3.0085 -3.3055
N 0.1409 -2.7936 0.2124
H 2.2076 -1.8742 2.3272
H -0.9658 3.8631 -3.6644
C 0.0391 1.3937 0.9206
C -0.5829 2.0488 -2.6355
C 0.4862 -1.3821 0.1419

**CP(C)/C=C/C=C/C=C/CO, C9H15OP**

Vibrational wavenumbers, cm⁻¹: 24, 46, 54, 69, 120, 142, 178, 193, 197, 213, 223, 268, 276, 306, 328, 379, 391, 452, 544, 547, 688, 722, 783, 801, 827, 840, 887, 900, 930, 950, 954, 967, 994, 1030, 1048, 1111, 1154, 1161, 1188, 1226, 1269, 1311, 1314, 1319, 1327, 1330, 1339, 1378, 1423, 1466, 1468, 1477, 1482, 1513, 1616, 1670, 1696, 3022, 3024, 3026, 3092, 3094, 3112, 3113, 3130, 3130, 3136, 3140, 3145, 3151, 3154, 3836
Zero-point energy: 137.0 kcal/mol
Entropy at 298.15 K (vibrations below 60 cm^-1 counted as 60): 502.4 J/(mol K)
Rotational constants (GHz): 4.196, 0.199, 0.196

26
CP(C)/C=C/C=C/C=C/CO
C -0.3107 0.2050 0.2391
H 0.7857 -3.7420 -2.8087
H 1.3654 -0.2439 -4.3811
H 0.8250 1.4620 1.4807
C 1.8118 -3.4908 -2.5354
H -1.2993 -0.1726 -0.0015
O -2.0814 2.6821 5.2565
P 2.1022 -1.6746 -2.5606
C -1.1256 2.4656 3.0467
C -2.2647 2.9614 3.8730
C 0.7970 -0.2677 -0.5631
C 1.4412 -1.3209 -4.2409
C 0.6771 -1.1396 -1.5797
C -0.1661 1.0850 1.2491
H 0.4583 -1.7691 -4.3942
H -1.9232 1.7397 5.3417
H -2.3421 4.0460 3.8111
H 2.0211 -3.8809 -1.5409
H -3.2033 2.5355 3.5071
C -1.2642 1.5731 2.0546
H -0.1414 2.8489 3.2950
H 2.1296 -1.7134 -4.9890
H 2.4913 -3.9716 -3.2389
H -0.3104 -1.5288 -1.8263
H -2.2541 1.1911 1.8222
H 1.7807 0.1203 -0.3162

**C=C(CO/C=C/[C@@H]1CO1)C(F)(F)F, C8H9F3O2**

Vibrational wavenumbers, cm⁻¹: 24, 36, 66, 74, 97, 140, 170, 223, 246, 292, 298, 362, 421, 454, 486, 518, 594, 604, 632, 707, 766, 808, 813, 823, 899, 969, 972, 976, 980, 1026, 1062, 1078, 1104, 1161, 1166, 1170, 1178, 1218, 1250, 1280, 1285, 1313, 1354, 1365, 1432, 1449, 1452, 1515, 1524, 1707, 1725, 3010, 3049, 3112, 3126, 3181, 3200, 3212, 3224, 3280
Zero-point energy: 102.4 kcal/mol
Entropy at 298.15 K (vibrations below 60 cm^-1 counted as 60): 477.3 J/(mol K)
Rotational constants (GHz): 2.187, 0.275, 0.260

22
C=C(CO/C=C/[C@@H]1CO1)C(F)(F)F
H 1.1414 -0.3163 -0.5872
C 0.9415 -0.1150 0.4703
F 3.0580 -1.7497 1.5187
C 2.2803 1.5564 1.7745
H -1.9878 1.3280 0.1847
H 1.4271 2.2130 1.8310
O -3.8409 0.3344 -1.0557
C -1.5902 -0.5864 -0.6017
C 3.3570 -0.5320 1.0370
F 3.7209 -0.7094 -0.2437
H 0.6244 -1.0543 0.9339
C -1.2675 0.5361 0.0447
H -4.1923 -0.5249 -2.9668
H -3.4226 -1.7278 -0.9185
C -2.9533 -0.7768 -1.1483
H -0.8924 -1.4000 -0.7382
H 3.2065 1.8592 2.2363
O -0.0712 0.8552 0.5971
H -2.7336 0.5969 -2.8493
C 2.1826 0.3930 1.1410
C -3.4153 -0.0838 -2.3560
F 4.4272 -0.0959 1.6961

**CC(=O)c1snnc1[C@@H](O)[C@@H]1CCC[C@@H]2CC[C@@H]21, C13H18N2O2S**

Vibrational wavenumbers, cm⁻¹: 26, 40, 57, 73, 105, 129, 148, 170, 191, 198, 226, 247, 277, 306, 317, 358, 373, 417, 432, 433, 499, 511, 535, 588, 600, 619, 624, 657, 680, 709, 746, 769, 808, 844, 858, 902, 911, 925, 943, 960, 963, 970, 1003, 1039, 1048, 1060, 1073, 1077, 1091, 1114, 1127, 1136, 1159, 1180, 1206, 1214, 1227, 1253, 1261, 1261, 1266, 1273, 1282, 1301, 1310, 1346, 1354, 1366, 1372, 1379, 1385, 1396, 1400, 1411, 1464, 1471, 1486, 1486, 1492, 1495, 1503, 1514, 1517, 1732, 3000, 3014, 3020, 3024, 3029, 3044, 3052, 3061, 3066, 3076, 3077, 3078, 3101, 3113, 3116, 3133, 3169, 3719
Zero-point energy: 188.1 kcal/mol
Entropy at 298.15 K (vibrations below 60 cm^-1 counted as 60): 543.6 J/(mol K)
Rotational constants (GHz): 0.627, 0.274, 0.231

36
CC(=O)c1snnc1[C@@H](O)[C@@H]1CCC[C@@H]2CC[C@@H]21
C -0.0606 2.7132 -2.0923
O 1.9450 1.9154 0.4185
H -2.3847 -1.7589 0.7245
C -0.2916 -1.1333 0.1925
C -0.9991 -0.1734 2.8478
H -1.8564 0.4091 2.4956
H -2.0764 -2.0487 3.0511
H 1.2330 -2.6323 -0.5546
C 0.6248 -2.3763 0.3091
C 1.4654 0.6636 -0.0201
H 0.4834 1.3627 2.4621
N 1.7797 -0.4471 -3.4510
H -1.2636 4.2759 -2.8794
N 1.9357 -0.4439 -2.1692
H -0.3384 -2.1994 2.9123
H 1.2645 -2.3258 1.1901
C 0.6953 1.4736 -2.3859
H -0.9367 -0.0254 3.9266
S 0.8894 0.8658 -3.9614
C 0.1523 0.2491 0.6554
H -1.4708 2.7103 -3.7032
C 1.3490 0.6063 -1.5244
C -1.2039 -1.6492 2.5314
H -1.0726 -3.5943 -0.3398
H -0.6481 -1.0796 -0.8400
H -0.5905 -4.0104 1.3186
C -0.6507 -3.2065 0.5864
C -0.7539 3.3896 -3.2420
H 1.1228 -0.2662 2.5127
C 0.2713 0.3341 2.1750
H -0.6192 0.9660 0.3485
O -0.1194 3.1663 -0.9644
H 1.2637 2.5632 0.1956
H 2.2349 -0.0622 0.2463
H -0.0259 3.6688 -4.0045
C -1.3477 -1.9001 1.0319

**CC(=O)c1snnc1[C@@H](O)[C@@H]1CCC[C@H]2CC[C@@H]21, C13H18N2O2S**

Vibrational wavenumbers, cm⁻¹: 26, 36, 65, 84, 114, 134, 155, 166, 190, 214, 228, 244, 269, 329, 343, 353, 369, 404, 439, 446, 476, 522, 541, 579, 588, 597, 614, 656, 669, 720, 748, 776, 795, 839, 848, 873, 904, 918, 943, 962, 975, 1000, 1004, 1026, 1041, 1060, 1074, 1080, 1093, 1105, 1117, 1154, 1172, 1184, 1195, 1220, 1238, 1245, 1257, 1262, 1264, 1278, 1298, 1305, 1314, 1323, 1350, 1371, 1377, 1390, 1395, 1401, 1411, 1434, 1466, 1470, 1484, 1486, 1489, 1494, 1504, 1508, 1524, 1733, 2988, 3014, 3023, 3025, 3030, 3043, 3043, 3058, 3071, 3073, 3078, 3096, 3099, 3114, 3122, 3139, 3169, 3722
Zero-point energy: 188.2 kcal/mol
Entropy at 298.15 K (vibrations below 60 cm^-1 counted as 60): 539.2 J/(mol K)
Rotational constants (GHz): 0.617, 0.301, 0.257

36
CC(=O)c1snnc1[C@@H](O)[C@@H]1CCC[C@H]2CC[C@@H]21
H 1.2182 2.1556 1.8814
C -4.0144 1.1955 -1.6593
C -1.5205 0.8241 -2.0407
H -0.4433 2.8889 -0.3512
N 0.5279 -0.0075 -2.6488
C 1.0962 1.0733 1.9155
C -2.5938 1.5438 -1.3168
H 3.0533 0.7617 2.7458
C 2.4475 -1.1307 1.8701
H 2.0277 -1.5067 2.8081
H 3.0289 0.7464 1.0011
H -4.2031 1.3863 -2.7168
H 0.6132 0.8348 2.8670
C 0.1626 -0.8886 0.8504
H 1.6221 1.0421 -0.7384
H -1.3839 -2.3951 0.1468
S -1.7826 -0.0459 -3.4751
C -0.3795 -2.0252 -0.0525
H -4.1908 0.1349 -1.4803
H 3.4590 -1.5302 1.7776
H -0.2671 -1.8248 -1.1155
H 1.2906 -3.5658 -0.2287
C 0.1413 0.6305 0.7826
H -0.8580 1.0138 1.0074
H -4.6870 1.7942 -1.0541
H 0.5848 -3.3679 1.3948
C 0.8301 -2.8619 0.4604
C 2.4835 0.4067 1.8858
C 1.5471 -1.5193 0.7224
H -0.1880 -1.1401 1.8592
O 0.4887 2.6775 -0.4935
O -2.3268 2.3842 -0.4785
C -0.1749 0.7217 -1.7337
N -0.1780 -0.4753 -3.6232
H 1.9951 -1.1974 -0.2240
C 0.5740 1.2662 -0.5454